**Conformers, computed (gas phase, atoms numbered as in the SMILES, hydrogens last, ±0.4 kJ/mol)**

CS[C@]1(N[C@@H](O)[C@]23N[C@H]2CCCCO3)CC[C@@H](Cl)C1

| conformer | shape | relative energy (kJ/mol) |
| --- | --- | --- |
| 1 | C1-S2-C3-N4 -64°; S2-C3-N4-C5 -56°; C3-N4-C5-O6 83°; N4-C5-O6-H25 -63°; N4-C5-C7-N8 -72° | 0.0 |
| 2 | C1-S2-C3-N4 60°; S2-C3-N4-C5 -180°; C3-N4-C5-O6 107°; N4-C5-O6-H25 5°; N4-C5-C7-N8 -74° | 4.2 |
| 3 | C1-S2-C3-N4 62°; S2-C3-N4-C5 60°; C3-N4-C5-O6 99°; N4-C5-O6-H25 16°; N4-C5-C7-N8 -70° | 11.9 |
| 4 | C1-S2-C3-N4 -57°; S2-C3-N4-C5 -50°; C3-N4-C5-O6 106°; N4-C5-O6-H25 89°; N4-C5-C7-N8 157°; hydrogen bond O6-H···O14 2.20 Å | 14.4 |
| 5 | C1-S2-C3-N4 172°; S2-C3-N4-C5 67°; C3-N4-C5-O6 88°; N4-C5-O6-H25 173°; N4-C5-C7-N8 51°; hydrogen bond O6-H···O14 2.24 Å | 19.4 |

Cc1ccc(C(=O)/C=C/[C@H](N)O)cc1

| conformer | shape | relative energy (kJ/mol) |
| --- | --- | --- |
| 1 | C4-C5-C6-O7 -10°; C5-C6-C8-C9 173°; C8-C9-C10-N11 117°; C9-C10-N11-H23 -40°; C9-C10-O12-H25 163° | 0.0 |
| 2 | C4-C5-C6-O7 -2°; C5-C6-C8-C9 -172°; C8-C9-C10-N11 131°; C9-C10-N11-H23 161°; C9-C10-O12-H25 79° | 3.0 |
| 3 | C4-C5-C6-O7 -165°; C5-C6-C8-C9 -163°; C8-C9-C10-N11 -123°; C9-C10-N11-H23 -61°; C9-C10-O12-H25 -54° | 3.1 |
| 4 | C4-C5-C6-O7 -150°; C5-C6-C8-C9 30°; C8-C9-C10-N11 117°; C9-C10-N11-H23 -65°; C9-C10-O12-H25 -65° | 3.7 |
| 5 | C4-C5-C6-O7 -149°; C5-C6-C8-C9 29°; C8-C9-C10-N11 -110°; C9-C10-N11-H23 74°; C9-C10-O12-H25 166° | 4.1 |

Cc1ccc(C(=O)/C=C\[C@H](N)O)cc1

| conformer | shape | relative energy (kJ/mol) |
| --- | --- | --- |
| 1 | C4-C5-C6-O7 166°; C5-C6-C8-C9 154°; C8-C9-C10-N11 -160°; C9-C10-N11-H23 177°; C9-C10-O12-H25 -69°; hydrogen bond O12-H···O7 2.02 Å | 0.0 |
| 2 | C4-C5-C6-O7 167°; C5-C6-C8-C9 156°; C8-C9-C10-N11 -161°; C9-C10-N11-H23 177°; C9-C10-O12-H25 -69°; hydrogen bond O12-H···O7 2.00 Å | 0.0 |
| 3 | C4-C5-C6-O7 -15°; C5-C6-C8-C9 167°; C8-C9-C10-N11 88°; C9-C10-N11-H23 174°; C9-C10-O12-H25 64°; hydrogen bond O12-H···O7 1.87 Å | 5.1 |

CCO[C@H]1NCC[C@@H]1N(C)CN/C=N/O

| conformer | shape | relative energy (kJ/mol) |
| --- | --- | --- |
| 1 | C1-C2-O3-C4 179°; C2-O3-C4-N5 67°; C7-C8-N9-C10 61°; C8-N9-C11-N12 -54°; N9-C11-N12-C13 -97° | 0.0 |
| 2 | C1-C2-O3-C4 -178°; C2-O3-C4-N5 -49°; C7-C8-N9-C10 70°; C8-N9-C11-N12 -56°; N9-C11-N12-C13 -108° | 14.2 |
| 3 | C1-C2-O3-C4 -169°; C2-O3-C4-N5 -46°; C7-C8-N9-C10 70°; C8-N9-C11-N12 -56°; N9-C11-N12-C13 -108° | 14.5 |
| 4 | C1-C2-O3-C4 180°; C2-O3-C4-N5 73°; C7-C8-N9-C10 -168°; C8-N9-C11-N12 67°; N9-C11-N12-C13 -108° | 20.1 |

CC(C)[P@H]CS

| conformer | shape | relative energy (kJ/mol) |
| --- | --- | --- |
| 1 | C1-C2-P4-C5 -69°; C2-P4-C5-S6 -46°; P4-C5-S6-H17 -53° | 0.0 |
| 2 | C1-C2-P4-C5 44°; C2-P4-C5-S6 68°; P4-C5-S6-H17 49° | 1.4 |
| 3 | C1-C2-P4-C5 -75°; C2-P4-C5-S6 -167°; P4-C5-S6-H17 -50° | 3.1 |
| 4 | C1-C2-P4-C5 54°; C2-P4-C5-S6 -170°; P4-C5-S6-H17 -48° | 5.5 |
| 5 | C1-C2-P4-C5 52°; C2-P4-C5-S6 -168°; P4-C5-S6-H17 61° | 6.8 |

17
CC(C)[P@H]CS conformer 1, 0.0 kJ/mol
C 0.3329 -0.0576 1.6634
C 0.1661 -0.6226 0.2573
C 1.0174 -1.8734 0.0604
P 0.6838 0.6415 -0.9890
C -0.6336 1.9283 -0.8371
S -2.3703 1.4042 -0.7873
H 0.0950 -0.8205 2.4058
H -0.3274 0.7913 1.8397
H 1.3613 0.2668 1.8327
H -0.8850 -0.8651 0.0956
H 0.7350 -2.6412 0.7814
H 0.8957 -2.2894 -0.9399
H 2.0753 -1.6493 0.2047
H 0.1483 0.0011 -2.1325
H -0.4871 2.6447 -1.6440
H -0.4704 2.4694 0.0953
H -2.3369 0.6717 -1.9064

17
CC(C)[P@H]CS conformer 2, 1.4 kJ/mol
C -0.2833 1.2717 -0.7856
C 0.6994 0.3220 -0.1159
C 1.7651 1.0931 0.6612
P -0.0549 -0.9111 1.0423
C -1.5405 -1.4973 0.1120
S -1.0670 -2.4485 -1.3571
H -0.8555 1.8253 -0.0385
H -0.9814 0.7458 -1.4351
H 0.2530 1.9962 -1.4012
H 1.1938 -0.2770 -0.8848
H 1.3077 1.7076 1.4387
H 2.4805 0.4240 1.1383
H 2.3134 1.7574 -0.0073
H -0.7360 0.0276 1.8593
H -2.1555 -0.6788 -0.2572
H -2.1518 -2.1092 0.7726
H -0.1870 -3.2491 -0.7418

17
CC(C)[P@H]CS conformer 3, 3.1 kJ/mol
C 0.4365 1.6524 -0.4444
C 0.1866 0.5644 0.5957
C 1.2261 0.6310 1.7105
P 0.2666 -1.1075 -0.2044
C -1.3474 -1.1449 -1.1038
S -1.7410 -2.8205 -1.6729
H 0.4331 2.6363 0.0264
H -0.3228 1.6549 -1.2265
H 1.4088 1.5099 -0.9191
H -0.8086 0.7001 1.0270
H 1.2098 1.6129 2.1850
H 1.0415 -0.1193 2.4785
H 2.2290 0.4684 1.3132
H -0.1641 -1.8629 0.9086
H -1.3144 -0.4637 -1.9516
H -2.1768 -0.8522 -0.4603
H -0.5628 -3.0594 -2.2618

17
CC(C)[P@H]CS conformer 4, 5.5 kJ/mol
C -0.7790 -1.6008 -0.1209
C 0.4794 -0.8520 -0.5424
C 1.5590 -0.9349 0.5356
P 0.2205 0.9193 -1.0396
C -0.6566 1.6164 0.4312
S -1.2896 3.2757 0.0659
H -0.5545 -2.6545 0.0539
H -1.5560 -1.5412 -0.8819
H -1.1828 -1.1980 0.8086
H 0.8721 -1.3146 -1.4535
H 1.8254 -1.9742 0.7295
H 2.4623 -0.3991 0.2451
H 1.2009 -0.5093 1.4745
H -0.9349 0.7255 -1.8290
H 0.0241 1.6566 1.2795
H -1.5299 1.0325 0.7163
H -0.1605 3.7526 -0.4728

CC(C)CC(=O)/C=C(\O)C#N

| conformer | shape | relative energy (kJ/mol) |
| --- | --- | --- |
| 1 | C1-C2-C4-C5 -168°; C2-C4-C5-O6 15°; C4-C5-C7-C8 -178°; C7-C8-O9-H22 0°; hydrogen bond O9-H···O6 1.67 Å | 0.0 |
| 2 | C1-C2-C4-C5 -177°; C2-C4-C5-O6 -109°; C4-C5-C7-C8 -178°; C7-C8-O9-H22 0°; hydrogen bond O9-H···O6 1.66 Å | 0.2 |
| 3 | C1-C2-C4-C5 64°; C2-C4-C5-O6 88°; C4-C5-C7-C8 179°; C7-C8-O9-H22 0°; hydrogen bond O9-H···O6 1.65 Å | 4.5 |